Calculated reaction enthalpies from bond strengths (isolated molecules, 298.15 K, bond dissociation enthalpies in kJ/mol, machine-learned potential, ±2 kJ/mol)

Fc1conn1 + hydrogen chloride (Cl) → Clc1conn1 + hydrogen fluoride (F); broken C-F in Fc1conn1 537.2, Cl-H in hydrogen chloride (Cl) 431.1; formed C-Cl in Clc1conn1 420.7, F-H in hydrogen fluoride (F) 570.3; ΔH 968.3 - 991.0 = -22.7 kJ/mol

CC(=O)C1CC1N(C)C + hydrogen chloride (Cl) → chloromethane (CCl) + CN(C)C1CC1C=O; broken C-C in CC(=O)C1CC1N(C)C 356.4, Cl-H in hydrogen chloride (Cl) 431.1; formed C-Cl in chloromethane (CCl) 349.7, C-H in CN(C)C1CC1C=O 374.8; ΔH 787.5 - 724.5 = 63.0 kJ/mol

O=[N+]([O-])c1ncno1 + ammonia (N) → N[N+](=O)[O-] + c1ncon1; broken N-C in O=[N+]([O-])c1ncno1 269.7, N-H in ammonia (N) 448.6; formed N-N in N[N+](=O)[O-] 215.4, C-H in c1ncon1 499.7; ΔH 718.3 - 715.1 = 3.2 kJ/mol